Proton affinities, calculated (isolated molecules, 298.15 K, from a machine-learned potential, ±2 kJ/mol)

CCc1cccc(C#N)c1

ion formed: atom; proton affinity (kJ/mol)
- CCc1cccc(C#[NH+])c1: N; 821.8

CCc1cccc(CO)c1

- CCc1cccc(C[OH2+])c1: O; 807.4

CCc1cccc(CS(C)=O)c1

- CCc1cccc(CS(C)=[OH+])c1: O; 906.7

CCc1cccc(Cc2ccc(C#N)cc2)c1

- CCc1cccc(Cc2ccc(C#[NH+])cc2)c1: N; 832.5

CCc1cccc(OS(C)(=O)=O)c1

- CCc1cccc(OS(C)(=O)=[OH+])c1: O; 803.1
- CCc1cccc([OH+]S(C)(=O)=O)c1: O; 746.1

CN(C)Cc1cccc(Br)c1

- C[NH+](C)Cc1cccc(Br)c1: N; 954.7

CN(C)Cc1cccc(N[N+](=O)[O-])c1

- C[NH+](C)Cc1cccc(N[N+](=O)[O-])c1: N; 958.4

CN(C)Cc1cccc([N+](=O)[O-])c1

- C[NH+](C)Cc1cccc([N+](=O)[O-])c1: N; 936.0

CN(C)c1cccc(CC2CC2)c1

- C[NH+](C)c1cccc(CC2CC2)c1: N; 953.6

CN(C)c1cccc(CCCl)c1

- C[NH+](C)c1cccc(CCCl)c1: N; 948.9